# Computed conformers (gas phase, atoms numbered as in the SMILES, hydrogens last, machine-learned potential, ±0.1 kcal/mol)

## C[S@](=O)COC(=O)OCc1cccs1

| conformer | shape | relative energy (kcal/mol) |
| --- | --- | --- |
| 1 | C1-S2-C4-O5 -65°; S2-C4-O5-C6 -89°; C4-O5-C6-O7 -3°; O5-C6-O8-C9 176°; C6-O8-C9-C10 -81° | 0.00 |
| 2 | C1-S2-C4-O5 -168°; S2-C4-O5-C6 83°; C4-O5-C6-O7 2°; O5-C6-O8-C9 -176°; C6-O8-C9-C10 82° | 0.63 |
| 3 | C1-S2-C4-O5 -64°; S2-C4-O5-C6 -171°; C4-O5-C6-O7 0°; O5-C6-O8-C9 -177°; C6-O8-C9-C10 81° | 0.91 |
| 4 | C1-S2-C4-O5 -66°; S2-C4-O5-C6 -89°; C4-O5-C6-O7 -3°; O5-C6-O8-C9 179°; C6-O8-C9-C10 -179° | 1.03 |
| 5 | C1-S2-C4-O5 61°; S2-C4-O5-C6 93°; C4-O5-C6-O7 16°; O5-C6-O8-C9 180°; C6-O8-C9-C10 -177° | 1.05 |

## CC[C@H](OC(C)=O)C(F)(F)F

| conformer | shape | relative energy (kcal/mol) |
| --- | --- | --- |
| 1 | C1-C2-C3-O4 -66°; C2-C3-O4-C5 125°; C3-O4-C5-C6 178°; C2-C3-C8-F9 56° | 0.00 |
| 2 | C1-C2-C3-O4 -176°; C2-C3-O4-C5 90°; C3-O4-C5-C6 -179°; C2-C3-C8-F9 52° | 1.19 |
| 3 | C1-C2-C3-O4 57°; C2-C3-O4-C5 89°; C3-O4-C5-C6 -178°; C2-C3-C8-F9 68° | 1.40 |
| 4 | C1-C2-C3-O4 180°; C2-C3-O4-C5 133°; C3-O4-C5-C6 178°; C2-C3-C8-F9 48° | 1.43 |
| 5 | C1-C2-C3-O4 -49°; C2-C3-O4-C5 -49°; C3-O4-C5-C6 178°; C2-C3-C8-F9 -62° | 4.75 |

## CC(=O)C[C@H]1C[C@H]1C

| conformer | shape | relative energy (kcal/mol) |
| --- | --- | --- |
| 1 | C1-C2-C4-C5 175°; C2-C4-C5-C6 -152° | 0.00 |
| 2 | C1-C2-C4-C5 -45°; C2-C4-C5-C6 -142° | 0.34 |
| 3 | C1-C2-C4-C5 -176°; C2-C4-C5-C6 95° | 0.56 |
| 4 | C1-C2-C4-C5 59°; C2-C4-C5-C6 71° | 0.72 |
| 5 | C1-C2-C4-C5 62°; C2-C4-C5-C6 -168° | 0.73 |

## F[C@H]1CCC[C@@H](Cc2ccccc2)C1

| conformer | shape | relative energy (kcal/mol) |
| --- | --- | --- |
| 1 | C5-C6-C7-C8 -173°; C6-C7-C8-C9 -103°; F1 on C2 equatorial; C7 on C6 equatorial | 0.00 |
| 2 | C5-C6-C7-C8 62°; C6-C7-C8-C9 -90°; F1 on C2 equatorial; C7 on C6 equatorial | 0.57 |
| 3 | C5-C6-C7-C8 -173°; C6-C7-C8-C9 76°; F1 on C2 axial; C7 on C6 axial | 1.35 |
| 4 | C5-C6-C7-C8 -60°; C6-C7-C8-C9 -76° | 5.86 |

## C[Si](C)(C)O/N=C\[C@](O)(Cn1ncnn1)/N=C/c1cn[nH]c1

| conformer | shape | relative energy (kcal/mol) |
| --- | --- | --- |
| 1 | C1-Si2-O5-N6 177°; Si2-O5-N6-C7 -157°; N6-C7-C8-O9 -50°; C7-C8-O9-H33 42°; C7-C8-C10-N11 -70°; hydrogen bond O9-H···O5 1.85 Å | 0.00 |
| 2 | C1-Si2-O5-N6 -61°; Si2-O5-N6-C7 -172°; N6-C7-C8-O9 -46°; C7-C8-O9-H33 39°; C7-C8-C10-N11 65°; hydrogen bond O9-H···O5 1.83 Å | 0.07 |
| 3 | C1-Si2-O5-N6 58°; Si2-O5-N6-C7 -170°; N6-C7-C8-O9 156°; C7-C8-O9-H33 -73°; C7-C8-C10-N11 51°; hydrogen bond O9-H···N12 2.04 Å | 0.32 |
| 4 | C1-Si2-O5-N6 -63°; Si2-O5-N6-C7 -171°; N6-C7-C8-O9 156°; C7-C8-O9-H33 -73°; C7-C8-C10-N11 51°; hydrogen bond O9-H···N12 2.04 Å | 0.47 |
| 5 | C1-Si2-O5-N6 -60°; Si2-O5-N6-C7 143°; N6-C7-C8-O9 177°; C7-C8-O9-H33 -165°; C7-C8-C10-N11 -176°; hydrogen bond O9-H···N15 2.02 Å | 1.54 |

## C[Si](C)(C)O/N=C\[C@](O)(Cn1ncnn1)/N=C\c1cn[nH]c1

| conformer | shape | relative energy (kcal/mol) |
| --- | --- | --- |
| 1 | C1-Si2-O5-N6 -62°; Si2-O5-N6-C7 -180°; N6-C7-C8-O9 48°; C7-C8-O9-H33 -46°; C7-C8-C10-N11 177°; hydrogen bond O9-H···O5 1.86 Å | 0.00 |
| 2 | C1-Si2-O5-N6 -64°; Si2-O5-N6-C7 166°; N6-C7-C8-O9 -175°; C7-C8-O9-H33 -165°; C7-C8-C10-N11 -178°; hydrogen bond O9-H···N12 2.01 Å | 0.79 |
| 3 | C1-Si2-O5-N6 -180°; Si2-O5-N6-C7 168°; N6-C7-C8-O9 -175°; C7-C8-O9-H33 -166°; C7-C8-C10-N11 -178°; hydrogen bond O9-H···N15 2.01 Å | 1.09 |